Computed enthalpies of isomers of C10H14O (isolated molecules, 298.15 K, ±0.009 eV):

isomer	relative enthalpy (eV)
C#C[C@@H]1CC[C@@H]([C@H]2CO2)CC1	0.000
C#C[C@@H]1CC[C@H]([C@H]2CO2)CC1	0.004